Conformers (computed, isolated molecules, atoms numbered as in the SMILES, hydrogens last, ±0.4 kJ/mol):

**CN(C)C/C=C/C(=O)O**

conformer: shape, ΔE (kJ/mol)
1: C1-N2-C4-C5 -67°; N2-C4-C5-C6 131°; C5-C6-C7-O8 0°; C6-C7-O9-H20 -180°, 0.00
2: C1-N2-C4-C5 -77°; N2-C4-C5-C6 -13°; C5-C6-C7-O8 -1°; C6-C7-O9-H20 -180°, 0.19
3: C1-N2-C4-C5 -65°; N2-C4-C5-C6 -118°; C5-C6-C7-O8 0°; C6-C7-O9-H20 -180°, 5.50
4: C1-N2-C4-C5 -62°; N2-C4-C5-C6 117°; C5-C6-C7-O8 180°; C6-C7-O9-H20 -180°, 6.64
5: C1-N2-C4-C5 173°; N2-C4-C5-C6 -118°; C5-C6-C7-O8 1°; C6-C7-O9-H20 180°, 6.85

**CN(C)C/C=C\C(=O)O**

1: C1-N2-C4-C5 65°; N2-C4-C5-C6 59°; C5-C6-C7-O8 154°; C6-C7-O9-H20 -6°; hydrogen bond O9-H···N2 1.69 Å, 0.00
2: C1-N2-C4-C5 -169°; N2-C4-C5-C6 -163°; C5-C6-C7-O8 -8°; C6-C7-O9-H20 179°, 5.00
3: C1-N2-C4-C5 61°; N2-C4-C5-C6 107°; C5-C6-C7-O8 -6°; C6-C7-O9-H20 180°, 12.34

**O=C(N[C@@H]1C[C@@H](F)CCCS1)n1cnc2c1CCCC2**

1: O1-C2-N3-C4 5°; C2-N3-C4-C5 -79°; O1-C2-N12-C13 157°, 0.00
2: O1-C2-N3-C4 -10°; C2-N3-C4-C5 65°; O1-C2-N12-C13 11°, 0.20
3: O1-C2-N3-C4 6°; C2-N3-C4-C5 -79°; O1-C2-N12-C13 -12°, 0.51
4: O1-C2-N3-C4 5°; C2-N3-C4-C5 -79°; O1-C2-N12-C13 16°, 0.93
5: O1-C2-N3-C4 6°; C2-N3-C4-C5 -84°; O1-C2-N12-C13 179°, 3.97

**O=C(N[C@@H]1C[C@H](F)CCCS1)n1cnc2c1CCCC2**

1: O1-C2-N3-C4 6°; C2-N3-C4-C5 -78°; O1-C2-N12-C13 -10°, 0.00
2: O1-C2-N3-C4 6°; C2-N3-C4-C5 -80°; O1-C2-N12-C13 160°, 0.57
3: O1-C2-N3-C4 -9°; C2-N3-C4-C5 68°; O1-C2-N12-C13 -15°, 1.80
4: O1-C2-N3-C4 1°; C2-N3-C4-C5 -165°; O1-C2-N12-C13 9°, 1.95
5: O1-C2-N3-C4 10°; C2-N3-C4-C5 -130°; O1-C2-N12-C13 -9°, 3.25

**N#CCC(=O)c1ccc(N)cc1CCl**

1: C2-C3-C4-O5 109°; C3-C4-C6-C7 7°; C8-C9-N10-H19 160°; C11-C12-C13-Cl14 -100°, 0.00
2: C2-C3-C4-O5 128°; C3-C4-C6-C7 -16°; C8-C9-N10-H19 -21°; C11-C12-C13-Cl14 105°, 1.20
3: C2-C3-C4-O5 3°; C3-C4-C6-C7 35°; C8-C9-N10-H19 -159°; C11-C12-C13-Cl14 -106°, 5.00
4: C2-C3-C4-O5 132°; C3-C4-C6-C7 147°; C8-C9-N10-H19 -158°; C11-C12-C13-Cl14 113°, 5.12

**C#CN1CC[C@@H](S(C)(=O)=O)CC1=O**

1: C5-C6-S7-C8 -68°, 0.00
2: C5-C6-S7-C8 -179°, 0.45
3: C5-C6-S7-C8 71°, 2.29
4: C5-C6-S7-C8 -69°, 3.45
5: C5-C6-S7-C8 62°, 10.37